**Bond dissociation enthalpies (computed, isolated molecules, 298.15 K, some bonds left out, ±0.02 eV)**

O=[N+]([O-])OCB(O)O:

bond: radicals formed | bond dissociation enthalpy (eV)
B-O: O=[N+]([O-])OC[B]O + [OH] | 6.571
O-H: [O]B(O)CO[N+](=O)[O-] + [H] | 5.140
C-B: [CH2]O[N+](=O)[O-] + O[B]O | 4.491
C-H: O=[N+]([O-])O[CH]B(O)O + [H] | 3.998
C-O: [O][N+](=O)[O-] + [CH2]B(O)O | 3.390
N-O: O=[N+][O-] + [O]CB(O)O | 1.696

O=[N+]([O-])OCBr:

C-O: [O][N+](=O)[O-] + [CH2]Br | 3.435
C-Br: [CH2]O[N+](=O)[O-] + [Br] | 2.931
N-O: O=[N+][O-] + [O]CBr | 1.594

O=[N+]([O-])OCC(F)F:

C-F: O=[N+]([O-])OC[CH]F + [F] | 5.128
C-H: O=[N+]([O-])OC[C](F)F + [H] | 4.440
C-C: [CH2]O[N+](=O)[O-] + F[CH]F | 3.970
C-O: [O][N+](=O)[O-] + [CH2]C(F)F | 3.494
N-O: O=[N+][O-] + [O]CC(F)F | 1.723

O=[N+]([O-])OCC1CCC1:

C-H: O=[N+]([O-])OCC1[CH]CC1 + [H] | 4.358
C-H: O=[N+]([O-])OCC1C[CH]C1 + [H] | 4.342
C-H: O=[N+]([O-])OC[C]1CCC1 + [H] | 4.268
C-H: O=[N+]([O-])O[CH]C1CCC1 + [H] | 4.226
C-C: [CH2]O[N+](=O)[O-] + [CH]1CCC1 | 3.965
C-O: [O][N+](=O)[O-] + [CH2]C1CCC1 | 3.583
N-O: O=[N+][O-] + [O]CC1CCC1 | 1.790